Tautomers, computed (gas phase, 298.15 K, machine-learned potential, ±2 kJ/mol):

tautomer A,tautomer B,ΔH (A to B) (kJ/mol),ΔG (A to B) (kJ/mol)
CC(=O)Cc1ccc(Cl)cc1,C=C(O)Cc1ccc(Cl)cc1,46,49
CC(O)=Cc1ccc(Cl)cc1,C=C(O)Cc1ccc(Cl)cc1,17,16